Electron affinities of radicals (computed, gas phase, 298.15 K, machine-learned potential, ±1.9 kJ/mol):

radical: anion, electron affinity (kJ/mol)
c1cc2c(s1)NC[N]2: c1cc2c(s1)NC[N-]2, 85.9
c1cc2c(s1)[N]CN2: c1cc2c(s1)[N-]CN2, 95.6
c1cc2c(s1)C[N]CC2: c1cc2c(s1)C[N-]CC2, 106.6